Bond dissociation enthalpy by substituent, computed (isolated molecules, 298.15 K, machine-learned potential, ±0.5 kcal/mol)

substituent	molecule	product	bond dissociation enthalpy (kcal/mol)
isopropenyl	C=C(C)C(N)COC(C)=O	C=C(C)[C](N)COC(C)=O + [H]	77.6
4-methylphenyl	CC(=O)OCC(N)c1ccc(C)cc1	CC(=O)OC[C](N)c1ccc(C)cc1 + [H]	80.0
4-methoxyphenyl	COc1ccc(C(N)COC(C)=O)cc1	COc1ccc([C](N)COC(C)=O)cc1 + [H]	80.5
fluoromethyl	CC(=O)OCC(N)CF	CC(=O)OC[C](N)CF + [H]	87.9
hydroxymethyl	CC(=O)OCC(N)CO	CC(=O)OC[C](N)CO + [H]	89.2
methoxymethyl	COCC(N)COC(C)=O	COC[C](N)COC(C)=O + [H]	90.0
allyl	C=CCC(N)COC(C)=O	C=CC[C](N)COC(C)=O + [H]	90.2
methyl	CC(=O)OCC(C)N	C[C](N)COC(C)=O + [H]	91.6